**Computed conformers (isolated molecules, atoms numbered as in the SMILES, hydrogens last, ±0.1 kcal/mol)**

C=CC[C@@](O)(OC)c1ccncc1

conformer  shape                                                                                       energy above the lowest (kcal/mol)
1          C1-C2-C3-C4 107°; C2-C3-C4-O5 -57°; C3-C4-O5-H19 42°; C3-C4-O6-C7 -176°; C3-C4-C8-C9 -74°   0.00
2          C1-C2-C3-C4 -122°; C2-C3-C4-O5 56°; C3-C4-O5-H19 43°; C3-C4-O6-C7 -177°; C3-C4-C8-C9 107°   1.90
3          C1-C2-C3-C4 121°; C2-C3-C4-O5 61°; C3-C4-O5-H19 55°; C3-C4-O6-C7 -179°; C3-C4-C8-C9 108°    1.92
4          C1-C2-C3-C4 -120°; C2-C3-C4-O5 -177°; C3-C4-O5-H19 50°; C3-C4-O6-C7 -174°; C3-C4-C8-C9 95°  2.14
5          C1-C2-C3-C4 112°; C2-C3-C4-O5 177°; C3-C4-O5-H19 51°; C3-C4-O6-C7 -173°; C3-C4-C8-C9 91°    2.93

O=C(O)[C@@H](NO)c1ccc(C(F)(F)F)cc1

conformer  shape                                                                                        energy above the lowest (kcal/mol)
1          O1-C2-O3-H17 -1°; O1-C2-C4-N5 -12°; C2-C4-N5-O6 -69°; C4-N5-O6-H20 106°; C2-C4-C7-C8 116°    0.00
2          O1-C2-O3-H17 0°; O1-C2-C4-N5 13°; C2-C4-N5-O6 -155°; C4-N5-O6-H20 -119°; C2-C4-C7-C8 103°    0.69
3          O1-C2-O3-H17 1°; O1-C2-C4-N5 154°; C2-C4-N5-O6 -67°; C4-N5-O6-H20 118°; C2-C4-C7-C8 -75°     1.22
4          O1-C2-O3-H17 -2°; O1-C2-C4-N5 -37°; C2-C4-N5-O6 171°; C4-N5-O6-H20 126°; C2-C4-C7-C8 -53°    1.39
5          O1-C2-O3-H17 1°; O1-C2-C4-N5 -133°; C2-C4-N5-O6 -164°; C4-N5-O6-H20 -114°; C2-C4-C7-C8 -69°  2.12

Cc1ccc([C@@H]2NC(=O)[C@H]2O)cc1

conformer  shape                                  energy above the lowest (kcal/mol)
1          C4-C5-C6-N7 30°; C8-C10-O11-H22 -59°   0.00
2          C4-C5-C6-N7 28°; C8-C10-O11-H22 -53°   0.01
3          C4-C5-C6-N7 34°; C8-C10-O11-H22 -156°  1.37

CN(C)[C@@H]1CC[C@@H](C(=O)O)C[C@@H]1C(C)(C)C

conformer  shape                                                                                                                                      energy above the lowest (kcal/mol)
1          C1-N2-C4-C5 -76°; C6-C7-C8-O9 139°; C7-C8-O10-H29 -177°; C11-C12-C13-C14 -53°; N2 on C4 axial; C8 on C7 axial; C13 on C12 equatorial       0.00
2          C1-N2-C4-C5 -36°; C6-C7-C8-O9 19°; C7-C8-O10-H29 -177°; C11-C12-C13-C14 148°; N2 on C4 equatorial; C8 on C7 equatorial; C13 on C12 axial   1.36
3          C1-N2-C4-C5 -38°; C6-C7-C8-O9 102°; C7-C8-O10-H29 178°; C11-C12-C13-C14 149°; N2 on C4 equatorial; C8 on C7 equatorial; C13 on C12 axial   1.58
4          C1-N2-C4-C5 -36°; C6-C7-C8-O9 -115°; C7-C8-O10-H29 -180°; C11-C12-C13-C14 32°; N2 on C4 equatorial; C8 on C7 equatorial; C13 on C12 axial  2.16

CN(C)[C@@H]1CC[C@@H](C(=O)O)C[C@H]1C(C)(C)C

conformer  shape                                                                                                                                          energy above the lowest (kcal/mol)
1          C1-N2-C4-C5 -75°; C6-C7-C8-O9 19°; C7-C8-O10-H29 -178°; C11-C12-C13-C14 -40°; N2 on C4 equatorial; C8 on C7 equatorial; C13 on C12 equatorial  0.00
2          C1-N2-C4-C5 -75°; C6-C7-C8-O9 101°; C7-C8-O10-H29 177°; C11-C12-C13-C14 -39°; N2 on C4 equatorial; C8 on C7 equatorial; C13 on C12 equatorial  0.07
3          C1-N2-C4-C5 -50°; C6-C7-C8-O9 20°; C7-C8-O10-H29 -178°; C11-C12-C13-C14 73°                                                                    2.46

CN(C)[C@@H]1CC[C@H](C(=O)O)C[C@@H]1C(C)(C)C

conformer  shape                                                                                                                                      energy above the lowest (kcal/mol)
1          C1-N2-C4-C5 50°; C6-C7-C8-O9 -18°; C7-C8-O10-H29 178°; C11-C12-C13-C14 68°; N2 on C4 axial; C8 on C7 equatorial; C13 on C12 equatorial     0.00
2          C1-N2-C4-C5 -76°; C6-C7-C8-O9 -13°; C7-C8-O10-H29 178°; C11-C12-C13-C14 65°                                                                3.81
3          C1-N2-C4-C5 49°; C6-C7-C8-O9 126°; C7-C8-O10-H29 -180°; C11-C12-C13-C14 -56°                                                               4.82
4          C1-N2-C4-C5 -77°; C6-C7-C8-O9 -21°; C7-C8-O10-H29 -2°; C11-C12-C13-C14 -174°; N2 on C4 axial; C8 on C7 equatorial; C13 on C12 equatorial   4.87
5          C1-N2-C4-C5 162°; C6-C7-C8-O9 -111°; C7-C8-O10-H29 -179°; C11-C12-C13-C14 76°; N2 on C4 axial; C8 on C7 equatorial; C13 on C12 equatorial  5.28